# Interaction energies, computed (gas phase, molecules kept rigid in the shapes that they have in contact, zero with the same shapes far apart, ±0.1 kcal/mol)

## N (ammonia) and C[N+](=O)[O-] (nitromethane), N···N

{"distance_angstrom": 2.58, "interaction_energy_kcal_per_mol": -2.5}
{"distance_angstrom": 2.78, "interaction_energy_kcal_per_mol": -4.8}
{"distance_angstrom": 2.98, "interaction_energy_kcal_per_mol": -5.3}
{"distance_angstrom": 3.18, "interaction_energy_kcal_per_mol": -5.0}
{"distance_angstrom": 3.38, "interaction_energy_kcal_per_mol": -4.5}
{"distance_angstrom": 3.68, "interaction_energy_kcal_per_mol": -3.5}
{"distance_angstrom": 3.98, "interaction_energy_kcal_per_mol": -2.7}
{"distance_angstrom": 4.48, "interaction_energy_kcal_per_mol": -1.7}
{"distance_angstrom": 4.98, "interaction_energy_kcal_per_mol": -1.1}
{"distance_angstrom": 5.98, "interaction_energy_kcal_per_mol": -0.6}
{"distance_angstrom": 6.98, "interaction_energy_kcal_per_mol": -0.3}
{"distance_angstrom": 8.98, "interaction_energy_kcal_per_mol": -0.1}

## CC=C=O and c1ccsc1 (thiophene), C···S

{"distance_angstrom": 3.53, "interaction_energy_kcal_per_mol": -1.7}
{"distance_angstrom": 3.73, "interaction_energy_kcal_per_mol": -3.4}
{"distance_angstrom": 3.93, "interaction_energy_kcal_per_mol": -3.7}
{"distance_angstrom": 4.13, "interaction_energy_kcal_per_mol": -3.5}
{"distance_angstrom": 4.33, "interaction_energy_kcal_per_mol": -3.1}
{"distance_angstrom": 4.63, "interaction_energy_kcal_per_mol": -2.4}
{"distance_angstrom": 4.93, "interaction_energy_kcal_per_mol": -1.8}
{"distance_angstrom": 5.43, "interaction_energy_kcal_per_mol": -1.1}
{"distance_angstrom": 5.93, "interaction_energy_kcal_per_mol": -0.7}
{"distance_angstrom": 6.93, "interaction_energy_kcal_per_mol": -0.3}
{"distance_angstrom": 7.93, "interaction_energy_kcal_per_mol": -0.1}
{"distance_angstrom": 9.93, "interaction_energy_kcal_per_mol": 0.0}

## c1ccncc1 (pyridine) and CS(C)(=O)=O (dimethyl sulfone), N···S

{"distance_angstrom": 3.44, "interaction_energy_kcal_per_mol": -4.2}
{"distance_angstrom": 3.64, "interaction_energy_kcal_per_mol": -6.8}
{"distance_angstrom": 3.84, "interaction_energy_kcal_per_mol": -7.4}
{"distance_angstrom": 4.04, "interaction_energy_kcal_per_mol": -7.0}
{"distance_angstrom": 4.24, "interaction_energy_kcal_per_mol": -6.3}
{"distance_angstrom": 4.54, "interaction_energy_kcal_per_mol": -5.0}
{"distance_angstrom": 4.84, "interaction_energy_kcal_per_mol": -3.9}
{"distance_angstrom": 5.34, "interaction_energy_kcal_per_mol": -2.6}
{"distance_angstrom": 5.84, "interaction_energy_kcal_per_mol": -1.7}
{"distance_angstrom": 6.84, "interaction_energy_kcal_per_mol": -0.9}
{"distance_angstrom": 7.84, "interaction_energy_kcal_per_mol": -0.5}
{"distance_angstrom": 9.84, "interaction_energy_kcal_per_mol": -0.2}

## CCl (chloromethane) and CS(C)(=O)=O (dimethyl sulfone), Cl···S

{"distance_angstrom": 3.72, "interaction_energy_kcal_per_mol": -2.8}
{"distance_angstrom": 3.92, "interaction_energy_kcal_per_mol": -5.1}
{"distance_angstrom": 4.12, "interaction_energy_kcal_per_mol": -5.6}
{"distance_angstrom": 4.32, "interaction_energy_kcal_per_mol": -5.3}
{"distance_angstrom": 4.52, "interaction_energy_kcal_per_mol": -4.7}
{"distance_angstrom": 4.82, "interaction_energy_kcal_per_mol": -3.7}
{"distance_angstrom": 5.12, "interaction_energy_kcal_per_mol": -2.8}
{"distance_angstrom": 5.62, "interaction_energy_kcal_per_mol": -1.8}
{"distance_angstrom": 6.12, "interaction_energy_kcal_per_mol": -1.2}
{"distance_angstrom": 7.12, "interaction_energy_kcal_per_mol": -0.6}
{"distance_angstrom": 8.12, "interaction_energy_kcal_per_mol": -0.3}
{"distance_angstrom": 10.12, "interaction_energy_kcal_per_mol": -0.1}

## CC(C)[C@@H](C)Cl and Cl (hydrogen chloride), Cl···Cl

{"distance_angstrom": 3.20, "interaction_energy_kcal_per_mol": -1.8}
{"distance_angstrom": 3.40, "interaction_energy_kcal_per_mol": -4.0}
{"distance_angstrom": 3.60, "interaction_energy_kcal_per_mol": -4.4}
{"distance_angstrom": 3.80, "interaction_energy_kcal_per_mol": -4.2}
{"distance_angstrom": 4.00, "interaction_energy_kcal_per_mol": -3.6}
{"distance_angstrom": 4.30, "interaction_energy_kcal_per_mol": -2.8}
{"distance_angstrom": 4.60, "interaction_energy_kcal_per_mol": -2.0}
{"distance_angstrom": 5.10, "interaction_energy_kcal_per_mol": -1.2}
{"distance_angstrom": 5.60, "interaction_energy_kcal_per_mol": -0.7}
{"distance_angstrom": 6.60, "interaction_energy_kcal_per_mol": -0.3}
{"distance_angstrom": 7.60, "interaction_energy_kcal_per_mol": -0.1}
{"distance_angstrom": 9.60, "interaction_energy_kcal_per_mol": 0.0}

## COCC[P@@H]F and S (hydrogen sulfide), P···S

{"distance_angstrom": 3.04, "interaction_energy_kcal_per_mol": -3.1}
{"distance_angstrom": 3.24, "interaction_energy_kcal_per_mol": -4.4}
{"distance_angstrom": 3.44, "interaction_energy_kcal_per_mol": -4.8}
{"distance_angstrom": 3.64, "interaction_energy_kcal_per_mol": -4.5}
{"distance_angstrom": 3.84, "interaction_energy_kcal_per_mol": -4.1}
{"distance_angstrom": 4.14, "interaction_energy_kcal_per_mol": -3.2}
{"distance_angstrom": 4.44, "interaction_energy_kcal_per_mol": -2.4}
{"distance_angstrom": 4.94, "interaction_energy_kcal_per_mol": -1.4}
{"distance_angstrom": 5.44, "interaction_energy_kcal_per_mol": -0.8}
{"distance_angstrom": 6.44, "interaction_energy_kcal_per_mol": -0.2}
{"distance_angstrom": 7.44, "interaction_energy_kcal_per_mol": -0.1}
{"distance_angstrom": 9.44, "interaction_energy_kcal_per_mol": 0.0}